Calculated electron affinities of radicals (gas phase, 298.15 K, from a machine-learned potential, ±2 kJ/mol)

radical	anion	electron affinity (kJ/mol)
[CH2]S(=O)(=O)CSSCC(=O)O	[CH2-]S(=O)(=O)CSSCC(=O)O	284
CS(=O)(=O)[CH]SSCC(=O)O	CS(=O)(=O)[CH-]SSCC(=O)O	284
CS(=O)(=O)CSS[CH]C(=O)O	CS(=O)(=O)CSS[CH-]C(=O)O	298
CS(=O)(=O)CSSCC([O])=O	CS(=O)(=O)CSSCC(=O)[O-]	425
CC(C)c1cccc(C(=O)[CH]C2CC2)c1	CC(C)c1cccc(C(=O)[CH-]C2CC2)c1	180
[CH2]C(=O)CC(=O)C(=O)CCl	[CH2-]C(=O)CC(=O)C(=O)CCl	266
CC(=O)[CH]C(=O)C(=O)CCl	CC(=O)[CH-]C(=O)C(=O)CCl	327
CC(=O)CC(=O)C(=O)[CH]Cl	CC(=O)CC(=O)C(=O)[CH-]Cl	271
[CH2]C(=O)Oc1coc(Br)n1	[CH2-]C(=O)Oc1coc(Br)n1	234